## Deprotonation enthalpy by substituent (computed, isolated molecules, 298.15 K, ±2 kJ/mol)

{"substituent": "methoxycarbonyl", "molecule": "COC(=O)CNC(=O)CC(N)=O", "product": "COC(=O)CNC(=O)[CH-]C(N)=O", "deprotonation_enthalpy_kj_per_mol": 1451}
{"substituent": "mercapto", "molecule": "NC(=O)CC(=O)NCS", "product": "NC(=O)[CH-]C(=O)NCS", "deprotonation_enthalpy_kj_per_mol": 1434}
{"substituent": "methyl", "molecule": "CCNC(=O)CC(N)=O", "product": "CCNC(=O)[CH-]C(N)=O", "deprotonation_enthalpy_kj_per_mol": 1462}
{"substituent": "hydroxymethyl", "molecule": "NC(=O)CC(=O)NCCO", "product": "NC(=O)[CH-]C(=O)NCCO", "deprotonation_enthalpy_kj_per_mol": 1424}
{"substituent": "dimethylamino", "molecule": "CN(C)CNC(=O)CC(N)=O", "product": "CN(C)CNC(=O)[CH-]C(N)=O", "deprotonation_enthalpy_kj_per_mol": 1448}
{"substituent": "methoxy", "molecule": "COCNC(=O)CC(N)=O", "product": "COCNC(=O)[CH-]C(N)=O", "deprotonation_enthalpy_kj_per_mol": 1443}
{"substituent": "benzyl", "molecule": "NC(=O)CC(=O)NCCc1ccccc1", "product": "NC(=O)[CH-]C(=O)NCCc1ccccc1", "deprotonation_enthalpy_kj_per_mol": 1455}
{"substituent": "isopropyl", "molecule": "CC(C)CNC(=O)CC(N)=O", "product": "CC(C)CNC(=O)[CH-]C(N)=O", "deprotonation_enthalpy_kj_per_mol": 1457}
{"substituent": "acetamido", "molecule": "CC(=O)NCNC(=O)CC(N)=O", "product": "CC(=O)NCNC(=O)[CH-]C(N)=O", "deprotonation_enthalpy_kj_per_mol": 1431}
{"substituent": "aminomethyl", "molecule": "NCCNC(=O)CC(N)=O", "product": "NCCNC(=O)[CH-]C(N)=O", "deprotonation_enthalpy_kj_per_mol": 1451}
{"substituent": "vinyl", "molecule": "C=CCNC(=O)CC(N)=O", "product": "C=CCNC(=O)[CH-]C(N)=O", "deprotonation_enthalpy_kj_per_mol": 1454}
{"substituent": "ethyl", "molecule": "CCCNC(=O)CC(N)=O", "product": "CCCNC(=O)[CH-]C(N)=O", "deprotonation_enthalpy_kj_per_mol": 1460}
{"substituent": "acetyl", "molecule": "CC(=O)CNC(=O)CC(N)=O", "product": "CC(=O)CNC(=O)[CH-]C(N)=O", "deprotonation_enthalpy_kj_per_mol": 1435}
{"substituent": "amino", "molecule": "NCNC(=O)CC(N)=O", "product": "NCNC(=O)[CH-]C(N)=O", "deprotonation_enthalpy_kj_per_mol": 1450}
{"substituent": "cyclopropyl", "molecule": "NC(=O)CC(=O)NCC1CC1", "product": "NC(=O)[CH-]C(=O)NCC1CC1", "deprotonation_enthalpy_kj_per_mol": 1460}
{"substituent": "carbamoyl", "molecule": "NC(=O)CNC(=O)CC(N)=O", "product": "NC(=O)[CH-]C(=O)NCC(N)=O", "deprotonation_enthalpy_kj_per_mol": 1415}
{"substituent": "formyl", "molecule": "NC(=O)CC(=O)NCC=O", "product": "NC(=O)[CH-]C(=O)NCC=O", "deprotonation_enthalpy_kj_per_mol": 1433}
{"substituent": "methylsulfonyl", "molecule": "CS(=O)(=O)CNC(=O)CC(N)=O", "product": "CS(=O)(=O)CNC(=O)[CH-]C(N)=O", "deprotonation_enthalpy_kj_per_mol": 1400}
{"substituent": "fluoro", "molecule": "NC(=O)CC(=O)NCF", "product": "NC(=O)[CH-]C(=O)NCF", "deprotonation_enthalpy_kj_per_mol": 1429}
{"substituent": "H", "molecule": "CNC(=O)CC(N)=O", "product": "CNC(=O)[CH-]C(N)=O", "deprotonation_enthalpy_kj_per_mol": 1464}
{"substituent": "chloro", "molecule": "NC(=O)CC(=O)NCCl", "product": "NC(=O)[CH-]C(=O)NCCl", "deprotonation_enthalpy_kj_per_mol": 1419}
{"substituent": "trifluoromethyl", "molecule": "NC(=O)CC(=O)NCC(F)(F)F", "product": "NC(=O)[CH-]C(=O)NCC(F)(F)F", "deprotonation_enthalpy_kj_per_mol": 1428}
{"substituent": "phenyl", "molecule": "NC(=O)CC(=O)NCc1ccccc1", "product": "NC(=O)[CH-]C(=O)NCc1ccccc1", "deprotonation_enthalpy_kj_per_mol": 1446}
{"substituent": "dimethylphosphino", "molecule": "CP(C)CNC(=O)CC(N)=O", "product": "CP(C)CNC(=O)[CH-]C(N)=O", "deprotonation_enthalpy_kj_per_mol": 1441}
{"substituent": "4-(trifluoromethyl)phenyl", "molecule": "NC(=O)CC(=O)NCc1ccc(C(F)(F)F)cc1", "product": "NC(=O)[CH-]C(=O)NCc1ccc(C(F)(F)F)cc1", "deprotonation_enthalpy_kj_per_mol": 1428}
{"substituent": "nitro", "molecule": "NC(=O)CC(=O)NC[N+](=O)[O-]", "product": "NC(=O)[CH-]C(=O)NC[N+](=O)[O-]", "deprotonation_enthalpy_kj_per_mol": 1416}
{"substituent": "hydroxy", "molecule": "NC(=O)CC(=O)NCO", "product": "NC(=O)[CH-]C(=O)NCO", "deprotonation_enthalpy_kj_per_mol": 1434}
{"substituent": "methylthio", "molecule": "CSCNC(=O)CC(N)=O", "product": "CSCNC(=O)[CH-]C(N)=O", "deprotonation_enthalpy_kj_per_mol": 1439}
{"substituent": "bromo", "molecule": "NC(=O)CC(=O)NCBr", "product": "NC(=O)[CH-]C(=O)NCBr", "deprotonation_enthalpy_kj_per_mol": 1411}
{"substituent": "tert-butyl", "molecule": "CC(C)(C)CNC(=O)CC(N)=O", "product": "CC(C)(C)CNC(=O)[CH-]C(N)=O", "deprotonation_enthalpy_kj_per_mol": 1455}
{"substituent": "ethynyl", "molecule": "C#CCNC(=O)CC(N)=O", "product": "C#CCNC(=O)[CH-]C(N)=O", "deprotonation_enthalpy_kj_per_mol": 1449}
{"substituent": "cyano", "molecule": "N#CCNC(=O)CC(N)=O", "product": "N#CCNC(=O)[CH-]C(N)=O", "deprotonation_enthalpy_kj_per_mol": 1418}
{"substituent": "acetoxy", "molecule": "CC(=O)OCNC(=O)CC(N)=O", "product": "CC(=O)OCNC(=O)[CH-]C(N)=O", "deprotonation_enthalpy_kj_per_mol": 1437}
{"substituent": "carboxy", "molecule": "NC(=O)CC(=O)NCC(=O)O", "product": "NC(=O)[CH-]C(=O)NCC(=O)O", "deprotonation_enthalpy_kj_per_mol": 1387}

{"substituent": "fluoro", "molecule": "CC(=O)OCC(=O)CC(O)F", "product": "CC(=O)O[CH-]C(=O)CC(O)F", "deprotonation_enthalpy_kj_per_mol": 1440}
{"substituent": "propargyl", "molecule": "C#CCC(O)CC(=O)COC(C)=O", "product": "C#CCC(O)CC(=O)[CH-]OC(C)=O", "deprotonation_enthalpy_kj_per_mol": 1456}
{"substituent": "H", "molecule": "CC(=O)OCC(=O)CCO", "product": "CC(=O)O[CH-]C(=O)CCO", "deprotonation_enthalpy_kj_per_mol": 1468}
{"substituent": "cyclobutyl", "molecule": "CC(=O)OCC(=O)CC(O)C1CCC1", "product": "CC(=O)O[CH-]C(=O)CC(O)C1CCC1", "deprotonation_enthalpy_kj_per_mol": 1456}
{"substituent": "hydroxymethyl", "molecule": "CC(=O)OCC(=O)CC(O)CO", "product": "CC(=O)O[CH-]C(=O)CC(O)CO", "deprotonation_enthalpy_kj_per_mol": 1442}
{"substituent": "silyl", "molecule": "CC(=O)OCC(=O)CC(O)[SiH3]", "product": "CC(=O)O[CH-]C(=O)CC(O)[SiH3]", "deprotonation_enthalpy_kj_per_mol": 1452}